**Enthalpies of homolysis, calculated (isolated molecules, 298.15 K, from a machine-learned potential, ±0.6 kcal/mol)**

**c1ccc(COc2cccc(C3CC3)c2)cc1**

bond,radicals formed,enthalpy of homolysis (kcal/mol)
C-H,[c]1ccc(OCc2ccccc2)cc1C1CC1 + [H],113.7
C-H,[c]1ccc(C2CC2)cc1OCc1ccccc1 + [H],113.6
C-H,[c]1ccccc1COc1cccc(C2CC2)c1 + [H],113.1
C-C,[c]1cccc(OCc2ccccc2)c1 + [CH]1CC1,113.1
C-H,[c]1ccc(COc2cccc(C3CC3)c2)cc1 + [H],112.9
C-H,[c]1cccc(COc2cccc(C3CC3)c2)c1 + [H],112.6
C-H,[c]1cc(OCc2ccccc2)cc(C2CC2)c1 + [H],112.5
C-H,[c]1c(OCc2ccccc2)cccc1C1CC1 + [H],111.3
C-H,[CH]1CC1c1cccc(OCc2ccccc2)c1 + [H],108.8
C-O,[O]Cc1ccccc1 + [c]1cccc(C2CC2)c1,102.4
C-C,[c]1ccccc1 + [CH2]Oc1cccc(C2CC2)c1,100.8
C-H,c1ccc(COc2cccc([C]3CC3)c2)cc1 + [H],98.0
C-H,[CH](Oc1cccc(C2CC2)c1)c1ccccc1 + [H],85.2
C-O,[CH2]c1ccccc1 + [O]c1cccc(C2CC2)c1,54.6

**C=CC(C)CC(=O)OC**

bond,radicals formed,enthalpy of homolysis (kcal/mol)
C-H,[CH]=CC(C)CC(=O)OC + [H],111.4
C-H,C=[C]C(C)CC(=O)OC + [H],107.9
C-H,[CH2]C(C=C)CC(=O)OC + [H],102.1
C-O,C=CC(C)C[C]=O + C[O],100.3
C-H,[CH2]OC(=O)CC(C)C=C + [H],99.5
C-C,[CH]=C + C[CH]CC(=O)OC,99.3
C-H,C=CC(C)[CH]C(=O)OC + [H],94.8
C-C,[CH2]C(C)C=C + CO[C]=O,94.2
C-O,C=CC(C)CC([O])=O + [CH3],87.5
C-H,C=C[C](C)CC(=O)OC + [H],83.8
C-C,C=C[CH]CC(=O)OC + [CH3],74.9
C-C,C=C[CH]C + [CH2]C(=O)OC,70.3